Bond dissociation enthalpy by substituent, computed (gas phase, 298.15 K, from a machine-learned potential, ±2 kJ/mol):

| substituent | molecule | product | bond dissociation enthalpy (kJ/mol) |
| --- | --- | --- | --- |
| acetoxy | CC(=O)OCC(O)OC(C)=O | CC(=O)OCC([O])OC(C)=O + [H] | 448.7 |
| 4-methylphenyl | CC(=O)OC(O)Cc1ccc(C)cc1 | CC(=O)OC([O])Cc1ccc(C)cc1 + [H] | 451.5 |
| methyl | CCC(O)OC(C)=O | CCC([O])OC(C)=O + [H] | 453.2 |
| 4-pyridyl | CC(=O)OC(O)Cc1ccncc1 | CC(=O)OC([O])Cc1ccncc1 + [H] | 455.1 |
| H | CC(=O)OC(C)O | CC(=O)OC(C)[O] + [H] | 455.6 |
| carboxymethyl | CC(=O)OC(O)CCC(=O)O | CC(=O)OC([O])CCC(=O)O + [H] | 455.9 |

| substituent | molecule | product | bond dissociation enthalpy (kJ/mol) |
| --- | --- | --- | --- |
| aminomethyl | N#Cc1cccc(NC(=O)CCN)c1 | N#Cc1cc[c]c(NC(=O)CCN)c1 + [H] | 474.6 |
| acetyl | CC(=O)CC(=O)Nc1cccc(C#N)c1 | CC(=O)CC(=O)Nc1[c]ccc(C#N)c1 + [H] | 474.9 |
| carbamoyl | N#Cc1cccc(NC(=O)CC(N)=O)c1 | N#Cc1cc[c]c(NC(=O)CC(N)=O)c1 + [H] | 475.0 |
| isopropyl | CC(C)CC(=O)Nc1cccc(C#N)c1 | CC(C)CC(=O)Nc1[c]ccc(C#N)c1 + [H] | 475.2 |
| vinyl | C=CCC(=O)Nc1cccc(C#N)c1 | C=CCC(=O)Nc1[c]ccc(C#N)c1 + [H] | 475.2 |
| bromo | N#Cc1cccc(NC(=O)CBr)c1 | N#Cc1cc[c]c(NC(=O)CBr)c1 + [H] | 475.9 |
| fluoro | N#Cc1cccc(NC(=O)CF)c1 | N#Cc1cc[c]c(NC(=O)CF)c1 + [H] | 476.3 |
| methoxy | COCC(=O)Nc1cccc(C#N)c1 | COCC(=O)Nc1[c]ccc(C#N)c1 + [H] | 476.3 |

| substituent | molecule | product | bond dissociation enthalpy (kJ/mol) |
| --- | --- | --- | --- |
| carbamoyl | CSc1c[nH]c2cc(C(N)=O)ccc12 | CSc1c[nH]c2[c]c(C(N)=O)ccc12 + [H] | 471.4 |
| vinyl | C=Cc1ccc2c(SC)c[nH]c2c1 | C=Cc1[c]c2[nH]cc(SC)c2cc1 + [H] | 474.5 |
| phenyl | CSc1c[nH]c2cc(-c3ccccc3)ccc12 | CSc1c[nH]c2[c]c(-c3ccccc3)ccc12 + [H] | 474.6 |
| acetoxy | CSc1c[nH]c2cc(OC(C)=O)ccc12 | CSc1c[nH]c2[c]c(OC(C)=O)ccc12 + [H] | 476.1 |
| methoxycarbonyl | COC(=O)c1ccc2c(SC)c[nH]c2c1 | COC(=O)c1[c]c2[nH]cc(SC)c2cc1 + [H] | 479.4 |
| hydroxy | CSc1c[nH]c2cc(O)ccc12 | CSc1c[nH]c2[c]c(O)ccc12 + [H] | 479.9 |
| trifluoromethyl | CSc1c[nH]c2cc(C(F)(F)F)ccc12 | CSc1c[nH]c2[c]c(C(F)(F)F)ccc12 + [H] | 481.1 |
| cyano | CSc1c[nH]c2cc(C#N)ccc12 | CSc1c[nH]c2[c]c(C#N)ccc12 + [H] | 481.9 |